Electron affinities of radicals (computed, isolated molecules, 298.15 K, ±2 kJ/mol)

radical: anion; electron affinity (kJ/mol)
[CH2]C(=O)NCOC(C)=N: [CH2-]C(=O)NCOC(C)=N; 169
CC(=N)OC[N]C(C)=O: CC(=N)OC[N-]C(C)=O; 298
CC(Br)CC([NH])=O: CC(Br)CC([NH-])=O; 312